Reaction enthalpies from bond strengths, calculated (gas phase, 298.15 K, bond dissociation enthalpies in kcal/mol, ±0.5 kcal/mol)

C=CCNC(=O)CSC + O (water) -> C=CCNC(=O)CO + CS (methanethiol)
Broken: C-S in C=CCNC(=O)CSC 71.1, O-H in O (water) 118.6
Formed: C-O in C=CCNC(=O)CO 92.1, S-H in CS (methanethiol) 86.1
ΔH = 189.7 - 178.2 = 11.5 kcal/mol